## Computed conformers (gas phase, atoms numbered as in the SMILES, hydrogens last, ±0.1 kcal/mol)

### O/N=C/NCn1nnnc1B(O)O

conformer,shape,relative energy (kcal/mol)
1,H14-O1-N2-C3 175°; N2-C3-N4-C5 10°; C3-N4-C5-N6 75°; N4-C5-N6-N7 72°; N9-C10-B11-O12 -157°; hydrogen bond O12-H···N2 1.82 Å,0.00
2,H14-O1-N2-C3 168°; N2-C3-N4-C5 8°; C3-N4-C5-N6 63°; N4-C5-N6-N7 76°; N9-C10-B11-O12 140°,0.75
3,H14-O1-N2-C3 177°; N2-C3-N4-C5 145°; C3-N4-C5-N6 -65°; N4-C5-N6-N7 110°; N9-C10-B11-O12 4°,2.17
4,H14-O1-N2-C3 -178°; N2-C3-N4-C5 -143°; C3-N4-C5-N6 70°; N4-C5-N6-N7 80°; N9-C10-B11-O12 180°,2.43

### O/N=C\NCn1nnnc1B(O)O

conformer,shape,relative energy (kcal/mol)
1,H14-O1-N2-C3 178°; N2-C3-N4-C5 -158°; C3-N4-C5-N6 69°; N4-C5-N6-N7 -111°; N9-C10-B11-O12 -1°,0.00
2,H14-O1-N2-C3 -177°; N2-C3-N4-C5 160°; C3-N4-C5-N6 -76°; N4-C5-N6-N7 -81°; N9-C10-B11-O12 -180°,0.41
3,H14-O1-N2-C3 -179°; N2-C3-N4-C5 151°; C3-N4-C5-N6 163°; N4-C5-N6-N7 127°; N9-C10-B11-O12 -164°,5.28
4,H14-O1-N2-C3 177°; N2-C3-N4-C5 -160°; C3-N4-C5-N6 78°; N4-C5-N6-N7 81°; N9-C10-B11-O12 179°,8.01
5,H14-O1-N2-C3 176°; N2-C3-N4-C5 -159°; C3-N4-C5-N6 80°; N4-C5-N6-N7 82°; N9-C10-B11-O12 174°,8.02

### O/N=C\NN[C@@H](O)c1nnon1

conformer,shape,relative energy (kcal/mol)
1,H13-O1-N2-C3 -177°; N2-C3-N4-N5 160°; C3-N4-N5-C6 147°; N4-N5-C6-O7 63°; N5-C6-O7-H18 -158°,0.00
2,H13-O1-N2-C3 178°; N2-C3-N4-N5 -157°; C3-N4-N5-C6 95°; N4-N5-C6-O7 57°; N5-C6-O7-H18 -161°,0.19
3,H13-O1-N2-C3 -177°; N2-C3-N4-N5 160°; C3-N4-N5-C6 141°; N4-N5-C6-O7 57°; N5-C6-O7-H18 -84°,0.25
4,H13-O1-N2-C3 175°; N2-C3-N4-N5 -158°; C3-N4-N5-C6 98°; N4-N5-C6-O7 179°; N5-C6-O7-H18 60°,1.71
5,H13-O1-N2-C3 -177°; N2-C3-N4-N5 159°; C3-N4-N5-C6 138°; N4-N5-C6-O7 -63°; N5-C6-O7-H18 60°,1.76

### O/N=C/NN[C@@H]1CSCS1

conformer,shape,relative energy (kcal/mol)
1,H11-O1-N2-C3 177°; N2-C3-N4-N5 139°; C3-N4-N5-C6 156°; N4-N5-C6-C7 178°,0.00
2,H11-O1-N2-C3 176°; N2-C3-N4-N5 12°; C3-N4-N5-C6 -110°; N4-N5-C6-C7 173°,0.20
3,H11-O1-N2-C3 -179°; N2-C3-N4-N5 9°; C3-N4-N5-C6 78°; N4-N5-C6-C7 174°,0.60
4,H11-O1-N2-C3 180°; N2-C3-N4-N5 -14°; C3-N4-N5-C6 104°; N4-N5-C6-C7 -65°,2.74
5,H11-O1-N2-C3 177°; N2-C3-N4-N5 140°; C3-N4-N5-C6 147°; N4-N5-C6-C7 -69°,2.99

### O/N=C/NNc1cncnc1NO

conformer,shape,relative energy (kcal/mol)
1,H14-O1-N2-C3 177°; N2-C3-N4-N5 -12°; C3-N4-N5-C6 91°; N4-N5-C6-C7 70°; N10-C11-N12-O13 -11°; hydrogen bond N12-H···N2 2.06 Å; hydrogen bond O13-H···N10 1.93 Å,0.00
2,H14-O1-N2-C3 177°; N2-C3-N4-N5 -13°; C3-N4-N5-C6 94°; N4-N5-C6-C7 10°; N10-C11-N12-O13 11°; hydrogen bond O13-H···N10 1.93 Å,0.35
3,H14-O1-N2-C3 177°; N2-C3-N4-N5 -10°; C3-N4-N5-C6 80°; N4-N5-C6-C7 53°; N10-C11-N12-O13 -150°; hydrogen bond N5-H···O13 2.01 Å; hydrogen bond O13-H···N2 1.92 Å,0.90
4,H14-O1-N2-C3 173°; N2-C3-N4-N5 15°; C3-N4-N5-C6 56°; N4-N5-C6-C7 63°; N10-C11-N12-O13 -153°; hydrogen bond N5-H···O13 2.07 Å; hydrogen bond O13-H···N2 1.86 Å,1.29
5,H14-O1-N2-C3 -178°; N2-C3-N4-N5 13°; C3-N4-N5-C6 -95°; N4-N5-C6-C7 -11°; N10-C11-N12-O13 137°; hydrogen bond N5-H···O13 2.13 Å,1.92

### O/N=C/NNc1nc(C(F)(F)F)ns1

conformer,shape,relative energy (kcal/mol)
1,H15-O1-N2-C3 178°; N2-C3-N4-N5 -11°; C3-N4-N5-C6 97°; N4-N5-C6-N7 -164°; N7-C8-C9-F10 59°,0.00
2,H15-O1-N2-C3 -178°; N2-C3-N4-N5 11°; C3-N4-N5-C6 -98°; N4-N5-C6-N7 165°; N7-C8-C9-F10 121°,0.93
3,H15-O1-N2-C3 178°; N2-C3-N4-N5 136°; C3-N4-N5-C6 139°; N4-N5-C6-N7 165°; N7-C8-C9-F10 -60°,1.42
4,H15-O1-N2-C3 179°; N2-C3-N4-N5 135°; C3-N4-N5-C6 99°; N4-N5-C6-N7 -167°; N7-C8-C9-F10 -58°,1.59